Conformers (computed, gas phase, atoms numbered as in the SMILES, hydrogens last, ±0.4 kJ/mol):

CC/C(=N\O)OB(OP(C)C)C(=O)c1sc(F)nc1Cl:

conformer: shape | energy above the lowest (kJ/mol)
- 1: C1-C2-C3-N4 -107°; C3-N4-O5-H26 179°; C2-C3-O6-B7 148°; C3-O6-B7-O8 172°; O6-B7-O8-P9 -14° | 0.00
- 2: C1-C2-C3-N4 -104°; C3-N4-O5-H26 -176°; C2-C3-O6-B7 -162°; C3-O6-B7-O8 178°; O6-B7-O8-P9 -176° | 0.77
- 3: C1-C2-C3-N4 90°; C3-N4-O5-H26 177°; C2-C3-O6-B7 105°; C3-O6-B7-O8 -5°; O6-B7-O8-P9 -174° | 5.57

C(/CNc1cnsn1)=N/c1ccccn1:

- 1: N9-C1-C2-N3 -88°; C1-C2-N3-C4 -73°; C2-N3-C4-C5 167°; C1-N9-C10-C11 -134°; hydrogen bond N3-H···N15 2.22 Å | 0.00
- 2: N9-C1-C2-N3 -9°; C1-C2-N3-C4 -65°; C2-N3-C4-C5 167°; C1-N9-C10-C11 123°; hydrogen bond N3-H···N15 2.26 Å | 0.00
- 3: N9-C1-C2-N3 90°; C1-C2-N3-C4 167°; C2-N3-C4-C5 166°; C1-N9-C10-C11 130°; hydrogen bond N3-H···N15 2.20 Å | 1.63
- 4: N9-C1-C2-N3 153°; C1-C2-N3-C4 -76°; C2-N3-C4-C5 -170°; C1-N9-C10-C11 -133° | 9.31

C(/CNc1cnsn1)=N\c1ccccn1:

- 1: N9-C1-C2-N3 -6°; C1-C2-N3-C4 163°; C2-N3-C4-C5 -170°; C1-N9-C10-C11 -159° | 0.00
- 2: N9-C1-C2-N3 -7°; C1-C2-N3-C4 -74°; C2-N3-C4-C5 163°; C1-N9-C10-C11 -152° | 4.55
- 3: N9-C1-C2-N3 6°; C1-C2-N3-C4 -164°; C2-N3-C4-C5 -19°; C1-N9-C10-C11 168° | 8.09
- 4: N9-C1-C2-N3 -128°; C1-C2-N3-C4 -74°; C2-N3-C4-C5 168°; C1-N9-C10-C11 149° | 11.41
- 5: N9-C1-C2-N3 -123°; C1-C2-N3-C4 83°; C2-N3-C4-C5 -19°; C1-N9-C10-C11 -153° | 13.26

NC[C@H](C=O)[C@H](C/C=N/O)c1nnn(C(F)(F)F)n1:

- 1: H20-N1-C2-C3 -74°; N1-C2-C3-C4 72°; C2-C3-C4-O5 -4°; C2-C3-C6-C7 -52°; C3-C6-C7-C8 180° | 0.00
- 2: H20-N1-C2-C3 -71°; N1-C2-C3-C4 -69°; C2-C3-C4-O5 -135°; C2-C3-C6-C7 54°; C3-C6-C7-C8 169° | 2.76
- 3: H20-N1-C2-C3 -171°; N1-C2-C3-C4 178°; C2-C3-C4-O5 -137°; C2-C3-C6-C7 52°; C3-C6-C7-C8 -72° | 3.28
- 4: H20-N1-C2-C3 168°; N1-C2-C3-C4 63°; C2-C3-C4-O5 11°; C2-C3-C6-C7 -168°; C3-C6-C7-C8 59° | 4.43
- 5: H20-N1-C2-C3 -75°; N1-C2-C3-C4 -166°; C2-C3-C4-O5 -145°; C2-C3-C6-C7 44°; C3-C6-C7-C8 62° | 5.72

NC[C@H](C=O)[C@H](C/C=N\O)c1nnn(C(F)(F)F)n1:

- 1: H20-N1-C2-C3 -74°; N1-C2-C3-C4 70°; C2-C3-C4-O5 1°; C2-C3-C6-C7 -50°; C3-C6-C7-C8 -56° | 0.00
- 2: H20-N1-C2-C3 -56°; N1-C2-C3-C4 73°; C2-C3-C4-O5 -109°; C2-C3-C6-C7 -60°; C3-C6-C7-C8 169° | 0.46
- 3: H20-N1-C2-C3 -73°; N1-C2-C3-C4 71°; C2-C3-C4-O5 0°; C2-C3-C6-C7 -49°; C3-C6-C7-C8 178° | 1.92
- 4: H20-N1-C2-C3 -169°; N1-C2-C3-C4 61°; C2-C3-C4-O5 -131°; C2-C3-C6-C7 -48°; C3-C6-C7-C8 -58° | 2.53
- 5: H20-N1-C2-C3 -90°; N1-C2-C3-C4 179°; C2-C3-C4-O5 -13°; C2-C3-C6-C7 -176°; C3-C6-C7-C8 171° | 5.92

NC[C@H](C=O)[C@@H](C/C=N/O)c1nnn(C(F)(F)F)n1:

- 1: H20-N1-C2-C3 68°; N1-C2-C3-C4 70°; C2-C3-C4-O5 -107°; C2-C3-C6-C7 -171°; C3-C6-C7-C8 -172° | 0.00
- 2: H20-N1-C2-C3 69°; N1-C2-C3-C4 69°; C2-C3-C4-O5 -100°; C2-C3-C6-C7 -176°; C3-C6-C7-C8 53° | 0.83
- 3: H20-N1-C2-C3 70°; N1-C2-C3-C4 69°; C2-C3-C4-O5 -104°; C2-C3-C6-C7 -173°; C3-C6-C7-C8 -178° | 3.12
- 4: H20-N1-C2-C3 165°; N1-C2-C3-C4 69°; C2-C3-C4-O5 -8°; C2-C3-C6-C7 174°; C3-C6-C7-C8 177° | 5.17
- 5: H20-N1-C2-C3 -157°; N1-C2-C3-C4 -55°; C2-C3-C4-O5 -107°; C2-C3-C6-C7 -172°; C3-C6-C7-C8 -173° | 6.73